**Bonds broken and formed (computed, isolated molecules, 298.15 K, bond dissociation enthalpies in kcal/mol, ±0.6 kcal/mol)**

COC(=O)c1cc2cccc(C#N)c2[nH]1 + OO (hydrogen peroxide) → N#Cc1cccc2cc(C(=O)O)[nH]c12 + COO (methyl hydroperoxide): ΔH -2.7 kcal/mol
  broken: C-O in COC(=O)c1cc2cccc(C#N)c2[nH]1 101.8, O-O in OO (hydrogen peroxide) 50.1
  formed: C-O in N#Cc1cccc2cc(C(=O)O)[nH]c12 110.5, O-O in COO (methyl hydroperoxide) 44.1